**Computed geometry (gas phase, Å, at the energy minimum)**

15
C4H8FOP
C -1.05 1.48 -1.38
C 1.67 0.22 -0.02
H 0.74 -2.39 1.26
O -0.43 2.48 -1.45
F -1.79 1.06 -2.44
H 2.55 -0.42 0.01
H -0.95 1.04 0.68
C -1.11 0.50 -0.26
P 0.22 -0.80 -0.48
H 1.83 0.99 -0.77
H -2.07 -0.00 -0.25
H -1.00 -2.22 1.07
H 1.54 0.70 0.96
C -0.06 -1.67 1.11
H -0.09 -0.98 1.96
SMILES: CP(C)CC(=O)F